Computed isomers (isolated molecules, 298.15 K)

C13H24O3 (±1.1 kJ/mol):

isomer,enthalpy above the lowest of these (kJ/mol)
CC(=O)[C@@H]1CCC[C@H](CCOCCO)CC1,0
CC(=O)[C@@H]1CCC[C@@H](CCOCCO)CC1,1

C6H8BFO2 (±0.8 kJ/mol):

isomer,enthalpy above the lowest of these (kJ/mol)
OB(O)/C=C/C=C/C=C\F,0
OB(O)/C=C/C=C/C=C/F,1
OB(O)/C=C/C=C\C=C/F,6
OB(O)/C=C/C=C\C=C\F,7

C9H9ClN4O3S (±3 kJ/mol):

isomer,enthalpy above the lowest of these (kJ/mol)
COc1c(Cl)sc2nc(NO)c(N)c(C(N)=O)c12,0
O=C(Nc1nnc2c(n1)SCC2)[C@@H]1O[C@H](O)[C@@H]1Cl,5

C13H16O (±3 kJ/mol):

isomer,enthalpy above the lowest of these (kJ/mol)
Cc1ccc([C@@H]2CC[C@@H](C)C2=O)cc1,0
CCc1cccc(C(=O)CC2CC2)c1,97
C=CC/C=C(\O)Cc1ccc(C)cc1,114
CC(C)/C=C/C=C\Oc1ccccc1,143
C=CC/C=C/OCCc1ccccc1,176
C#Cc1cccc(OCC(C)(C)C)c1,193